## Conformers, calculated (isolated molecules, atoms numbered as in the SMILES, hydrogens last, from a machine-learned potential, ±0.004 eV)

### C[S@@](=O)[C@H]1CO1

| conformer | shape | relative energy (eV) |
| --- | --- | --- |
| 1 | C1-S2-C4-C5 -127° | 0.000 |
| 2 | C1-S2-C4-C5 93° | 0.093 |

### C/C(=N/O)[C@@]1(F)C[C@@]1(N)NC[C@@H]1CCCCC[C@H]1C(N)=O

| conformer | shape | relative energy (eV) |
| --- | --- | --- |
| 1 | C2-N3-O4-H25 -176°; C1-C2-C5-F6 -105°; C7-C8-N9-H28 -147°; C7-C8-N10-C11 -87°; C8-N10-C11-C12 -87°; hydrogen bond N20-H···N9 2.12 Å | 0.000 |
| 2 | C2-N3-O4-H25 151°; C1-C2-C5-F6 -96°; C7-C8-N9-H28 -147°; C7-C8-N10-C11 -84°; C8-N10-C11-C12 161°; hydrogen bond O4-H···O21 2.06 Å; hydrogen bond N10-H···O4 2.24 Å; hydrogen bond N10-H···O21 2.29 Å | 0.014 |
| 3 | C2-N3-O4-H25 -160°; C1-C2-C5-F6 38°; C7-C8-N9-H28 -62°; C7-C8-N10-C11 -63°; C8-N10-C11-C12 175°; hydrogen bond O4-H···O21 1.91 Å | 0.074 |
| 4 | C2-N3-O4-H25 175°; C1-C2-C5-F6 24°; C7-C8-N9-H28 -43°; C7-C8-N10-C11 142°; C8-N10-C11-C12 -166°; hydrogen bond N10-H···O4 2.19 Å | 0.126 |
| 5 | C2-N3-O4-H25 178°; C1-C2-C5-F6 61°; C7-C8-N9-H28 -59°; C7-C8-N10-C11 -75°; C8-N10-C11-C12 167° | 0.184 |